# Computed proton affinities (gas phase, 298.15 K, machine-learned potential, ±1.9 kJ/mol)

## CC(=O)OCN=[N+]=[N-]

ion formed: atom, proton affinity (kJ/mol)
CC(=O)[OH+]CN=[N+]=[N-]: O, 726.6

## CN(C)CN=[N+]=[N-]

C[NH+](C)CN=[N+]=[N-]: N, 916.6